Calculated bond strengths (gas phase, 298.15 K, ±2 kJ/mol)

**C#CCNC(=O)CC(C)C**

bond: radicals formed, bond dissociation enthalpy (kJ/mol)
C-H: C#C[CH]NC(=O)CC(C)C + [H] (hydrogen atom), 343
C-N: C#C[CH2] + CC(C)CC([NH])=O, 346
C-C: C#CCNC([CH2])=O + C[CH]C (isopropyl radical), 356
C-C: C#CCN[C]=O + [CH2]C(C)C, 371
C-C: C#CCNC(=O)C[CH]C + [CH3] (methyl radical), 373
C-H: C#CCNC(=O)[CH]C(C)C + [H] (hydrogen atom), 396
C-N: C#CC[NH] + CC(C)C[C]=O, 404
C-H: C#CCNC(=O)C[C](C)C + [H] (hydrogen atom), 406
C-H: C#CCNC(=O)CC([CH2])C + [H] (hydrogen atom), 426
N-H: C#CC[N]C(=O)CC(C)C + [H] (hydrogen atom), 454
C-C: [C]#C + [CH2]NC(=O)CC(C)C, 486
C-H: [C]#CCNC(=O)CC(C)C + [H] (hydrogen atom), 559

**CNC(=O)c1cccc(OC)c1**

C-O: CNC(=O)c1cccc([O])c1 + [CH3] (methyl radical), 276
C-H: [CH2]NC(=O)c1cccc(OC)c1 + [H] (hydrogen atom), 390
C-N: [CH3] (methyl radical) + COc1cccc(C([NH])=O)c1, 390
C-N: C[NH] + COc1cccc([C]=O)c1, 402
C-H: [CH2]Oc1cccc(C(=O)NC)c1 + [H] (hydrogen atom), 412
C-C: CN[C]=O + COc1c[c]ccc1, 425
C-O: CNC(=O)c1c[c]ccc1 + C[O] (methoxy radical), 429
N-H: C[N]C(=O)c1cccc(OC)c1 + [H] (hydrogen atom), 443
C-H: CNC(=O)c1[c]ccc(OC)c1 + [H] (hydrogen atom), 467
C-H: CNC(=O)c1[c]c(OC)ccc1 + [H] (hydrogen atom), 468
C-H: CNC(=O)c1c[c]cc(OC)c1 + [H] (hydrogen atom), 472
C-H: CNC(=O)c1cc[c]c(OC)c1 + [H] (hydrogen atom), 475